## Enthalpies of isomers (computed, isolated molecules, 298.15 K)

### C4H8FNO (±0.7 kJ/mol)

isomer: ΔH relative to the lowest isomer listed (kJ/mol)
- CO[C@@H]1N[C@H]1CF: 0.0
- CO[C@@H]1N[C@@H]1CF: 0.5

### C7H4BrN3O (±2 kJ/mol)

- N#Cc1ccnc(C(N)=O)c1Br: 0.0
- [N-]=[N+]=NC(=O)c1ccc(Br)cc1: 122.0
- C#Cc1ncc(Br)c(/C=N\O)n1: 359.4

### C15H18N4O2 (±1.3 kJ/mol)

- CN(c1ccc(/C=N/O)nn1)[C@@H]1CCCCc2occc21: 0.0
- CN(c1ccc(/C=N\O)nn1)[C@@H]1CCCCc2occc21: 5.1

### C14H14O2 (±1.1 kJ/mol)

- C#CC[C@@H]1CC[C@@H](Oc2ccccc2)C1=O: 0.0
- C#CC[C@@H]1CC[C@H](Oc2ccccc2)C1=O: 1.8

### C13H15F3Si (±1.1 kJ/mol)

- FC(F)(F)c1ccc([C@@H]2C=CCC[C@H]2[SiH3])cc1: 0.0
- FC(F)(F)c1ccc([C@@H]2C=CCC[C@@H]2[SiH3])cc1: 2.1

### C10H7BrN8O3S (±4 kJ/mol)

- O=C(N(CO)c1nnsn1)n1nc(Oc2cccnn2)cc1Br: 0.0
- NC(=O)c1cc2c(Br)[nH]c(SCNC(=O)c3nnon3)c2nn1: 8.8